Computed electron affinities of radicals (gas phase, 298.15 K, from a machine-learned potential, ±0.02 eV):

radical	anion	electron affinity (eV)
[C]#CCC1CCC(S)C1	[C-]#CCC1CCC(S)C1	3.290
C#CCC1CCC([S])C1	C#CCC1CCC([S-])C1	2.257
CC(CC[NH])C(C)(C)C	CC(CC[NH-])C(C)(C)C	0.828
N#C[CH]CO	N#C[CH-]CO	1.944
N#CCC[O]	N#CCC[O-]	2.518